Conformers (calculated, isolated molecules, atoms numbered as in the SMILES, hydrogens last, ±0.1 kcal/mol)

**CC(C)(C)[C@H]1N[C@H]1S(C)(=O)=O**

{"conformer": "1", "shape": "C1-C2-C5-N6 -153°; N6-C7-S8-C9 -10°", "delta_e_kcal_per_mol": 0.00}
{"conformer": "2", "shape": "C1-C2-C5-N6 83°; N6-C7-S8-C9 -108°", "delta_e_kcal_per_mol": 0.39}
{"conformer": "3", "shape": "C1-C2-C5-N6 -167°; N6-C7-S8-C9 141°", "delta_e_kcal_per_mol": 2.76}
{"conformer": "4", "shape": "C1-C2-C5-N6 -155°; N6-C7-S8-C9 -13°", "delta_e_kcal_per_mol": 4.40}

**CSC[C@H](O)CC(=O)OO**

{"conformer": "1", "shape": "C1-S2-C3-C4 -72°; S2-C3-C4-O5 -57°; C3-C4-O5-H17 46°; C3-C4-C6-C7 -66°; C4-C6-C7-O8 -31°; hydrogen bond O10-H···O8 1.84 Å", "delta_e_kcal_per_mol": 0.00}
{"conformer": "2", "shape": "C1-S2-C3-C4 -71°; S2-C3-C4-O5 -56°; C3-C4-O5-H17 48°; C3-C4-C6-C7 -174°; C4-C6-C7-O8 48°; hydrogen bond O10-H···O8 1.84 Å", "delta_e_kcal_per_mol": 0.13}
{"conformer": "3", "shape": "C1-S2-C3-C4 -70°; S2-C3-C4-O5 -55°; C3-C4-O5-H17 41°; C3-C4-C6-C7 68°; C4-C6-C7-O8 -62°; hydrogen bond O10-H···O8 1.84 Å", "delta_e_kcal_per_mol": 0.66}
{"conformer": "4", "shape": "C1-S2-C3-C4 -74°; S2-C3-C4-O5 -57°; C3-C4-O5-H17 46°; C3-C4-C6-C7 -71°; C4-C6-C7-O8 71°; hydrogen bond O10-H···O8 1.84 Å", "delta_e_kcal_per_mol": 0.69}
{"conformer": "5", "shape": "C1-S2-C3-C4 82°; S2-C3-C4-O5 -67°; C3-C4-O5-H17 178°; C3-C4-C6-C7 -177°; C4-C6-C7-O8 -21°; hydrogen bond O5-H···O8 2.10 Å; hydrogen bond O10-H···O8 1.85 Å", "delta_e_kcal_per_mol": 0.85}

**N#C[C@H]1CC[C@H]1c1ccc(C(F)(F)F)cc1**

{"conformer": "1", "shape": "C5-C6-C7-C8 36°; C9-C10-C11-F12 -30°", "delta_e_kcal_per_mol": 0.00}
{"conformer": "2", "shape": "C5-C6-C7-C8 -165°; C9-C10-C11-F12 -29°", "delta_e_kcal_per_mol": 0.83}

**NS(=O)(=O)[C@H]1CCCNCC1**

{"conformer": "1", "shape": "H12-N1-S2-O3 129°; N1-S2-C5-C6 62°", "delta_e_kcal_per_mol": 0.00}
{"conformer": "2", "shape": "H12-N1-S2-O3 128°; N1-S2-C5-C6 -62°", "delta_e_kcal_per_mol": 0.32}
{"conformer": "3", "shape": "H12-N1-S2-O3 -3°; N1-S2-C5-C6 62°", "delta_e_kcal_per_mol": 0.68}
{"conformer": "4", "shape": "H12-N1-S2-O3 -1°; N1-S2-C5-C6 56°", "delta_e_kcal_per_mol": 1.13}
{"conformer": "5", "shape": "H12-N1-S2-O3 -131°; N1-S2-C5-C6 62°", "delta_e_kcal_per_mol": 1.21}

**CCc1ccc(OC(=O)C[C@H]2CC[C@H](S)SC2)c(OC(F)(F)F)c1**

{"conformer": "1", "shape": "C1-C2-C3-C4 88°; C5-C6-O7-C8 -113°; C6-O7-C8-O9 7°; O7-C8-C10-C11 168°; C8-C10-C11-C12 167°; C10 on C11 axial; S15 on C14 axial", "delta_e_kcal_per_mol": 0.00}
{"conformer": "2", "shape": "C1-C2-C3-C4 -97°; C5-C6-O7-C8 110°; C6-O7-C8-O9 -5°; O7-C8-C10-C11 60°; C8-C10-C11-C12 57°; C10 on C11 equatorial; S15 on C14 equatorial", "delta_e_kcal_per_mol": 0.14}
{"conformer": "3", "shape": "C1-C2-C3-C4 86°; C5-C6-O7-C8 -110°; C6-O7-C8-O9 1°; O7-C8-C10-C11 90°; C8-C10-C11-C12 164°; C10 on C11 equatorial; S15 on C14 equatorial", "delta_e_kcal_per_mol": 0.26}
{"conformer": "4", "shape": "C1-C2-C3-C4 -97°; C5-C6-O7-C8 114°; C6-O7-C8-O9 -7°; O7-C8-C10-C11 174°; C8-C10-C11-C12 165°; C10 on C11 axial; S15 on C14 axial", "delta_e_kcal_per_mol": 0.52}
{"conformer": "5", "shape": "C1-C2-C3-C4 -87°; C5-C6-O7-C8 -69°; C6-O7-C8-O9 3°; O7-C8-C10-C11 169°; C8-C10-C11-C12 -61°; C10 on C11 equatorial; S15 on C14 equatorial", "delta_e_kcal_per_mol": 0.61}

**OB(O)BCc1cccs1**

{"conformer": "1", "shape": "H11-O1-B2-O3 177°; O1-B2-O3-H12 179°; O1-B2-B4-C5 -127°; B2-B4-C5-C6 -90°; B4-C5-C6-C7 -64°", "delta_e_kcal_per_mol": 0.00}
{"conformer": "2", "shape": "H11-O1-B2-O3 -179°; O1-B2-O3-H12 179°; O1-B2-B4-C5 -83°; B2-B4-C5-C6 -82°; B4-C5-C6-C7 -61°", "delta_e_kcal_per_mol": 0.56}
{"conformer": "3", "shape": "H11-O1-B2-O3 0°; O1-B2-O3-H12 2°; O1-B2-B4-C5 -38°; B2-B4-C5-C6 -83°; B4-C5-C6-C7 -66°", "delta_e_kcal_per_mol": 2.27}